Arch cut from lithium fluoride, Li15F15, calculated:

Root-mean-square spreads of the atoms along three axes (Å): as cut 4.7 × 2.1 × 1.0, relaxed 2.5 × 2.1 × 1.0

Energy released: 10.3 eV, ±2%

As cut (Å):
F (-5.88, -1.95, 1.94); Li (-5.90, -1.96, 3.90); F (-5.86, -1.95, 5.87); F (-5.89, -0.02, 0.02); Li (-5.88, 0.02, 1.95); F (-5.86, 0.00, 3.95); Li (-5.87, 0.04, 5.89); Li (-3.87, -1.94, 5.88); F (-3.89, -0.00, 5.83); F (-1.96, -1.93, 5.87); Li (-1.99, 0.02, 5.85); Li (-0.00, -1.96, 5.89); F (-0.01, -0.03, 5.89); F (1.96, -1.97, 5.90); Li (1.96, -0.00, 5.90); Li (3.94, -1.95, 1.98); F (3.92, -1.96, 3.93); Li (3.91, -1.97, 5.87); Li (3.97, 0.02, 0.03); F (3.89, -0.02, 1.98); Li (3.96, -0.01, 3.95); F (3.90, 0.01, 5.85); Li (5.91, -1.95, -0.02); F (5.91, -1.96, 1.91); Li (5.88, -1.94, 3.93); F (5.90, -1.97, 5.87); F (5.90, -0.01, -0.01); Li (5.92, 0.01, 1.98); F (5.85, 0.05, 3.92); Li (5.85, -0.04, 5.89)

Relaxed (Å):
F (-0.97, -3.74, 0.83); Li (-1.26, -3.46, 2.50); F (-2.02, -3.10, 4.08); F (0.77, -0.90, 0.09); Li (-0.46, -2.11, 0.56); F (-0.66, -1.57, 2.33); Li (-1.77, -1.32, 3.69); Li (-2.34, -2.48, 5.71); F (-2.41, -0.67, 5.19); F (-1.73, -2.11, 7.33); Li (-1.90, -0.32, 6.84); Li (-0.17, -1.54, 7.94); F (-0.47, 0.27, 7.68); F (1.52, -1.47, 7.41); Li (1.25, 0.34, 7.22); Li (1.07, -1.04, 2.54); F (1.63, -1.18, 4.28); Li (2.35, -1.70, 5.88); Li (1.09, 0.82, 0.61); F (1.27, 0.85, 2.43); Li (1.87, 0.71, 4.21); F (2.35, 0.95, 5.98); Li (2.56, -0.98, 0.15); F (2.92, -1.33, 1.88); Li (3.46, -1.28, 3.64); F (4.05, -1.42, 5.37); F (2.83, 0.80, 0.20); Li (3.14, 0.65, 1.96); F (3.72, 0.63, 3.65); Li (3.98, 0.36, 5.42)

---

Bracelet cut from germanium, Ge10H16, heated, 1.5 ps at each temperature:

temperature (K)	bonds left from before heating	pieces	outcome
300	100%	1	holds its shape
700	100%	1	holds its shape
1100	100%	1	holds its shape
1600	100%	1	holds its shape
2200	100%	1	holds its shape

Relaxed (Å):
Ge (4.30, -1.41, 1.41); Ge (5.68, -2.80, 2.81); Ge (5.69, -0.01, 0.03); Ge (7.07, -4.19, 1.42); Ge (7.07, -1.41, -1.36); Ge (7.08, -1.42, 4.19); Ge (7.09, 1.37, 1.42); Ge (8.46, -2.81, 0.02); Ge (8.47, -0.03, 2.81); Ge (9.85, -1.42, 1.41); H (3.42, -2.29, 0.53); H (3.39, -0.55, 2.28); H (4.79, -3.68, 3.69); H (4.80, 0.88, -0.85); H (6.20, -5.10, 0.55); H (7.95, -5.08, 2.30); H (6.18, -2.28, -2.25); H (7.94, -0.54, -2.26); H (6.20, -0.54, 5.09); H (7.95, -2.29, 5.09); H (6.23, 2.28, 2.28); H (7.97, 2.25, 0.53); H (9.34, -3.69, -0.87); H (9.36, 0.85, 3.69); H (10.74, -2.30, 2.28); H (10.75, -0.55, 0.54)

---

Horse cut from potassium bromide, K30Br30:

Root-mean-square spreads of the atoms along three axes (Å): as cut 7.9 × 4.2 × 2.2, relaxed 7.6 × 2.9 × 2.3

Energy released: 12.6 eV, ±2%

As cut (Å):
Br -12.78 0.02 -3.21
K -9.62 -3.20 -6.37
Br -9.60 -3.22 -3.17
K -9.59 -3.17 0.01
Br -9.61 -0.01 -6.40
K -9.63 0.02 -3.19
Br -9.63 0.01 -0.00
Br -9.58 3.19 -9.61
K -9.60 3.21 -6.42
Br -9.57 3.22 -3.20
K -9.63 3.18 0.01
K -6.40 -3.19 -9.58
Br -6.41 -3.22 -6.36
K -6.40 -3.17 -3.20
Br -6.41 -3.23 -0.04
Br -6.43 -0.02 -9.60
K -6.39 0.03 -6.43
Br -6.41 -0.03 -3.20
K -6.39 0.03 -0.02
Br -6.41 0.00 3.21
K -6.40 3.20 -9.62
Br -6.38 3.21 -6.38
K -6.38 3.21 -3.23
Br -6.41 3.25 0.01
K -3.21 -0.00 -3.20
Br -3.19 -0.01 -0.02
K -3.19 0.03 3.21
K -3.21 3.21 -0.02
Br 0.01 0.01 -3.19
K 0.00 -0.03 0.00
Br 0.03 0.02 3.21
Br -0.01 3.21 -0.02
K 3.21 -0.03 -3.21
Br 3.20 0.04 0.01
K 3.21 -0.00 3.19
K 3.23 3.20 0.02
K 6.40 -3.22 -9.60
Br 6.41 -3.20 -6.37
K 6.43 -3.21 -3.16
Br 6.42 -3.18 0.00
Br 6.39 0.04 -9.62
K 6.43 -0.03 -6.44
Br 6.40 -0.00 -3.21
K 6.36 0.04 0.03
Br 6.41 0.00 3.18
K 6.41 -0.00 6.41
K 6.37 3.25 -9.59
Br 6.39 3.18 -6.42
K 6.37 3.22 -3.20
Br 6.40 3.17 -0.01
K 6.41 3.20 3.20
Br 9.59 0.01 -0.05
K 9.60 0.02 3.20
Br 9.61 0.01 6.40
K 9.61 0.03 9.63
Br 9.59 3.22 3.21
K 9.58 3.21 6.40
Br 9.60 3.19 9.61
K 12.79 0.03 6.37
Br 12.86 0.00 9.61

Relaxed (Å):
Br -11.57 -0.29 -4.96
K -9.61 -2.42 -6.09
Br -8.27 -3.10 -3.04
K -6.27 -2.67 -0.61
Br -7.23 -0.17 -5.48
K -9.22 0.02 -2.95
Br -6.72 0.48 -0.89
Br -9.82 -0.73 -9.05
K -9.74 1.55 -6.71
Br -8.90 3.24 -4.02
K -7.11 3.48 -1.57
K -8.46 -3.12 -10.53
Br -7.32 -3.90 -7.80
K -5.85 -3.45 -5.09
Br -3.87 -3.73 -2.61
Br -6.40 -1.10 -11.59
K -6.01 -0.79 -8.37
Br -3.57 -1.46 -6.27
K -4.73 -0.12 -3.53
Br -4.18 -1.62 1.58
K -8.31 1.22 -10.99
Br -7.11 2.55 -8.50
K -6.14 2.93 -5.56
Br -4.35 3.06 -2.86
K -1.36 -2.49 -4.37
Br -1.97 -0.38 -2.13
K -2.04 -2.92 -0.16
K -3.57 1.15 0.09
Br 1.84 -2.03 -3.48
K 0.85 0.15 -1.29
Br 0.95 -2.46 0.74
Br -0.28 1.87 1.18
K 3.55 -2.71 -0.92
Br 3.24 2.17 -1.96
K 1.51 -0.16 2.77
K 2.31 3.55 0.82
K 4.17 -0.06 -4.21
Br 6.33 -1.32 -2.00
K 7.49 -1.92 0.94
Br 4.54 -0.82 1.60
Br 6.37 1.93 -4.93
K 8.59 0.98 -2.95
Br 8.93 0.86 0.50
K 5.79 1.42 -0.27
Br 3.22 2.49 3.88
K 3.58 2.81 7.04
K 5.55 4.26 -3.00
Br 8.55 4.02 -2.22
K 8.55 4.09 0.80
Br 5.35 4.57 0.56
K 5.31 4.97 3.74
Br 7.92 3.19 3.77
K 5.90 0.62 4.06
Br 8.17 -1.68 4.01
K 8.39 -1.17 7.09
Br 5.51 5.18 6.84
K 8.01 3.23 6.98
Br 5.90 0.74 7.25
K 10.07 0.82 3.58
Br 10.36 1.15 6.68

---

Pyramid cut from zinc sulfide, Zn10S10:

Root-mean-square spreads of the atoms along three axes (Å): as cut 2.6 × 2.3 × 1.5, relaxed 2.2 × 1.8 × 1.5

Energy released: 16.4 eV, ±2%

As cut (Å):
S -4.03 -4.06 1.34
S -4.04 1.36 1.33
Zn -2.68 -2.70 -0.00
Zn -2.71 -0.00 2.70
Zn -2.74 2.67 -0.01
S -1.32 -1.37 1.34
S -1.35 1.36 4.02
S -1.37 4.04 1.33
Zn -0.01 -2.65 2.66
Zn 0.04 0.01 0.01
Zn -0.03 0.00 5.39
Zn -0.02 2.69 2.68
S 1.35 -4.06 1.33
S 1.33 -1.36 4.02
S 1.34 1.34 1.34
Zn 2.66 -2.70 0.01
Zn 2.69 0.00 2.70
Zn 2.67 2.68 -0.01
S 4.06 -1.35 1.35
S 4.07 4.03 1.39

Relaxed (Å):
S -1.91 -0.61 -1.05
S -4.29 0.20 1.51
Zn -2.40 -1.35 1.01
Zn -2.91 0.43 3.20
Zn -2.78 1.21 0.15
S -1.82 -1.88 3.14
S -1.46 1.68 4.33
S -1.00 2.58 0.38
Zn 0.51 -2.41 2.69
Zn -0.05 0.66 -0.64
Zn -0.43 -0.30 4.39
Zn -0.18 2.22 2.44
S 0.95 -3.01 0.66
S 1.45 -1.46 4.59
S 2.04 2.19 2.80
Zn 2.44 -1.43 0.39
Zn 2.64 -0.01 3.34
Zn 2.89 1.28 0.89
S 4.12 -0.52 1.72
S 2.11 0.45 -1.05